## Vibrations, calculated (isolated molecules, harmonic)

### FC(F)(F)C/C=N/CBr, C4H5BrF3N

Vibrational wavenumbers, cm⁻¹: 28, 59, 72, 82, 234, 283, 309, 372, 411, 502, 542, 587, 655, 691, 845, 878, 948, 993, 1056, 1100, 1170, 1195, 1220, 1278, 1285, 1311, 1375, 1416, 1468, 1502, 1719, 3043, 3055, 3074, 3153, 3167
Zero-point energy: 2.546 eV
Entropy at 298.15 K (vibrations below 60 cm^-1 counted as 60): 417.9 J/(mol K)
Rotational constants (GHz): 4.092, 0.303, 0.300

### FC(F)(F)C/C=N/CC(F)(F)F, C5H5F6N

Vibrational wavenumbers, cm⁻¹: 22, 46, 68, 70, 85, 217, 278, 284, 301, 368, 386, 446, 503, 542, 543, 558, 610, 653, 698, 836, 862, 888, 978, 1002, 1066, 1103, 1164, 1192, 1196, 1201, 1280, 1300, 1313, 1322, 1375, 1402, 1441, 1469, 1486, 1736, 3026, 3041, 3077, 3118, 3154
Zero-point energy: 2.957 eV
Entropy at 298.15 K (vibrations below 60 cm^-1 counted as 60): 452.9 J/(mol K)
Rotational constants (GHz): 2.618, 0.303, 0.303

### FC(F)(F)C/N=C/CBr, C4H5BrF3N

Vibrational wavenumbers, cm⁻¹: 28, 72, 75, 76, 241, 279, 304, 376, 413, 497, 543, 576, 658, 693, 844, 867, 963, 996, 1068, 1108, 1174, 1194, 1211, 1237, 1301, 1322, 1382, 1434, 1475, 1484, 1727, 3026, 3043, 3109, 3115, 3193
Zero-point energy: 2.548 eV
Entropy at 298.15 K (vibrations below 60 cm^-1 counted as 60): 416.8 J/(mol K)
Rotational constants (GHz): 4.234, 0.300, 0.297

### FC(F)(F)C/N=C\CBr, C4H5BrF3N

Vibrational wavenumbers, cm⁻¹: 19, 28, 84, 150, 194, 256, 352, 396, 458, 538, 544, 582, 625, 694, 867, 890, 918, 984, 1001, 1057, 1170, 1182, 1196, 1237, 1311, 1335, 1410, 1429, 1464, 1495, 1710, 3039, 3098, 3116, 3134, 3187
Zero-point energy: 2.551 eV
Entropy at 298.15 K (vibrations below 60 cm^-1 counted as 60): 411.6 J/(mol K)
Rotational constants (GHz): 2.535, 0.416, 0.391

### FC(F)(F)C/N=C\CCc1ccccc1, C11H12F3N

Vibrational wavenumbers, cm⁻¹: 13, 38, 42, 69, 93, 122, 160, 223, 243, 322, 350, 357, 397, 411, 490, 514, 541, 544, 570, 583, 629, 697, 712, 768, 778, 853, 859, 868, 878, 924, 966, 988, 998, 1005, 1008, 1020, 1028, 1050, 1066, 1113, 1167, 1174, 1183, 1200, 1201, 1226, 1237, 1310, 1326, 1331, 1346, 1366, 1367, 1418, 1428, 1462, 1489, 1494, 1498, 1534, 1632, 1654, 1722, 3042, 3044, 3048, 3087, 3094, 3102, 3110, 3167, 3177, 3189, 3199, 3210
Zero-point energy: 5.798 eV
Entropy at 298.15 K (vibrations below 60 cm^-1 counted as 60): 490.6 J/(mol K)
Rotational constants (GHz): 0.814, 0.452, 0.351

### FC(F)(F)C/N=C\CS, C4H6F3NS

Vibrational wavenumbers, cm⁻¹: 33, 61, 71, 151, 247, 258, 278, 368, 397, 492, 536, 546, 581, 672, 725, 816, 845, 907, 987, 1009, 1036, 1087, 1179, 1194, 1218, 1258, 1296, 1320, 1410, 1419, 1467, 1511, 1714, 2711, 3061, 3075, 3116, 3124, 3160
Zero-point energy: 2.810 eV
Entropy at 298.15 K (vibrations below 60 cm^-1 counted as 60): 408.9 J/(mol K)
Rotational constants (GHz): 2.497, 0.751, 0.673